# Computed conformers (gas phase, atoms numbered as in the SMILES, hydrogens last, ±0.1 kcal/mol)

## CC(=O)c1nncc2ccnc(N[C@]34CCNC[C@H]3CC4)c12

conformer	shape	energy above the lowest (kcal/mol)
1	C1-C2-C4-N5 34°; N11-C12-N13-C14 4°; C12-N13-C14-C15 -75°; N13 on C14 axial; C21 on C14 axial; C20 on C19 axial; hydrogen bond N13-H···O3 1.76 Å	0.00
2	C1-C2-C4-N5 43°; N11-C12-N13-C14 4°; C12-N13-C14-C15 -76°; N13 on C14 axial; C21 on C14 axial; C20 on C19 axial; hydrogen bond N13-H···O3 1.79 Å	0.74
3	C1-C2-C4-N5 34°; N11-C12-N13-C14 4°; C12-N13-C14-C15 -76°; N13 on C14 axial; C21 on C14 axial; C20 on C19 axial; hydrogen bond N13-H···O3 1.76 Å	0.74
4	C1-C2-C4-N5 -37°; N11-C12-N13-C14 2°; C12-N13-C14-C15 180°; N13 on C14 axial; C21 on C14 axial; C20 on C19 axial; hydrogen bond N13-H···O3 1.75 Å	2.19
5	C1-C2-C4-N5 -39°; N11-C12-N13-C14 -5°; C12-N13-C14-C15 -73°; hydrogen bond N13-H···O3 1.83 Å	3.29

## CC(=O)c1nncc2ccnc(N[C@]34CCNC[C@@H]3CC4)c12

conformer	shape	energy above the lowest (kcal/mol)
1	C1-C2-C4-N5 40°; N11-C12-N13-C14 6°; C12-N13-C14-C15 -77°; N13 on C14 axial; C21 on C14 equatorial; C20 on C19 equatorial; hydrogen bond N13-H···O3 1.78 Å	0.00
2	C1-C2-C4-N5 -39°; N11-C12-N13-C14 -2°; C12-N13-C14-C15 -73°; N13 on C14 axial; C21 on C14 equatorial; C20 on C19 equatorial; hydrogen bond N13-H···O3 1.78 Å	0.28
3	C1-C2-C4-N5 -57°; N11-C12-N13-C14 -3°; C12-N13-C14-C15 -73°; hydrogen bond N13-H···O3 1.98 Å; hydrogen bond N13-H···N17 2.22 Å	2.00

## C=C[C@H](OC/C=C\Cc1ccccc1)C(C)(C)C

conformer	shape	energy above the lowest (kcal/mol)
1	C1-C2-C3-O4 -128°; C2-C3-O4-C5 76°; C3-O4-C5-C6 77°; O4-C5-C6-C7 -112°; C6-C7-C8-C9 118°	0.00
2	C1-C2-C3-O4 -124°; C2-C3-O4-C5 68°; C3-O4-C5-C6 179°; O4-C5-C6-C7 -113°; C6-C7-C8-C9 100°	1.29
3	C1-C2-C3-O4 14°; C2-C3-O4-C5 82°; C3-O4-C5-C6 -171°; O4-C5-C6-C7 -78°; C6-C7-C8-C9 113°	1.38
4	C1-C2-C3-O4 15°; C2-C3-O4-C5 79°; C3-O4-C5-C6 73°; O4-C5-C6-C7 -111°; C6-C7-C8-C9 -114°	1.99
5	C1-C2-C3-O4 -123°; C2-C3-O4-C5 53°; C3-O4-C5-C6 59°; O4-C5-C6-C7 52°; C6-C7-C8-C9 -120°	2.15

## Cc1scc2ccc(Nc3ncn(C(C)C)n3)cc12

conformer	shape	energy above the lowest (kcal/mol)
1	C7-C8-N9-C10 -180°; C8-N9-C10-N11 -179°; C12-N13-C14-C15 -117°	0.00
2	C7-C8-N9-C10 -177°; C8-N9-C10-N11 177°; C12-N13-C14-C15 -11°	0.61
3	C7-C8-N9-C10 -177°; C8-N9-C10-N11 -5°; C12-N13-C14-C15 120°	1.51
4	C7-C8-N9-C10 2°; C8-N9-C10-N11 180°; C12-N13-C14-C15 -117°	1.98
5	C7-C8-N9-C10 -177°; C8-N9-C10-N11 -5°; C12-N13-C14-C15 -12°	2.04

## Oc1c[nH]c2ccccc12

conformer	shape	energy above the lowest (kcal/mol)
1	H11-O1-C2-C3 178°	0.00
2	H11-O1-C2-C3 0°	0.21

## Cc1ccc(CSC[SiH3])cc1

conformer	shape	energy above the lowest (kcal/mol)
1	C4-C5-C6-S7 -71°; C5-C6-S7-C8 -59°; C6-S7-C8-Si9 -180°	0.00
2	C4-C5-C6-S7 -114°; C5-C6-S7-C8 55°; C6-S7-C8-Si9 75°	0.04
3	C4-C5-C6-S7 -72°; C5-C6-S7-C8 -60°; C6-S7-C8-Si9 99°	0.87
4	C4-C5-C6-S7 -89°; C5-C6-S7-C8 -180°; C6-S7-C8-Si9 180°	1.24
5	C4-C5-C6-S7 91°; C5-C6-S7-C8 179°; C6-S7-C8-Si9 81°	1.67